Conformers (calculated, isolated molecules, atoms numbered as in the SMILES, hydrogens last, machine-learned potential, ±0.4 kJ/mol):

C#CCCP(=O)(OC)OC:

conformer: shape | ΔE (kJ/mol)
- 1: C2-C3-C4-P5 -178°; C3-C4-P5-O6 52°; C4-P5-O7-C8 -96°; C4-P5-O9-C10 173° | 0.00
- 2: C2-C3-C4-P5 -177°; C3-C4-P5-O6 -178°; C4-P5-O7-C8 96°; C4-P5-O9-C10 -175° | 0.72
- 3: C2-C3-C4-P5 177°; C3-C4-P5-O6 -58°; C4-P5-O7-C8 -111°; C4-P5-O9-C10 175° | 2.02
- 4: C2-C3-C4-P5 80°; C3-C4-P5-O6 -172°; C4-P5-O7-C8 -90°; C4-P5-O9-C10 176° | 2.98
- 5: C2-C3-C4-P5 72°; C3-C4-P5-O6 44°; C4-P5-O7-C8 166°; C4-P5-O9-C10 -93° | 5.67

C=C(C)CP(=O)(OC)OC:

- 1: C1-C2-C4-P5 100°; C2-C4-P5-O6 56°; C4-P5-O7-C8 -177°; C4-P5-O9-C10 104° | 0.00
- 2: C1-C2-C4-P5 -103°; C2-C4-P5-O6 -53°; C4-P5-O7-C8 -173°; C4-P5-O9-C10 95° | 3.78
- 3: C1-C2-C4-P5 -80°; C2-C4-P5-O6 74°; C4-P5-O7-C8 -173°; C4-P5-O9-C10 103° | 4.77
- 4: C1-C2-C4-P5 113°; C2-C4-P5-O6 -157°; C4-P5-O7-C8 176°; C4-P5-O9-C10 -84° | 6.21
- 5: C1-C2-C4-P5 -103°; C2-C4-P5-O6 -178°; C4-P5-O7-C8 173°; C4-P5-O9-C10 -90° | 7.59